**Vibrations, calculated (isolated molecules, harmonic)**

**NN[C@@H]1CSCCC[C@@H]2CCOC[C@H]21, C10H20N2OS**

Vibrational wavenumbers, cm⁻¹: 74, 92, 96, 136, 163, 217, 223, 242, 251, 260, 285, 311, 333, 369, 379, 404, 442, 490, 508, 558, 608, 629, 688, 714, 754, 793, 813, 864, 875, 887, 902, 919, 964, 976, 999, 1006, 1027, 1050, 1062, 1095, 1121, 1135, 1136, 1152, 1169, 1190, 1201, 1211, 1234, 1246, 1263, 1272, 1293, 1305, 1312, 1318, 1326, 1333, 1353, 1372, 1377, 1383, 1390, 1402, 1406, 1421, 1426, 1448, 1474, 1481, 1490, 1497, 1502, 1508, 1510, 1667, 2901, 2953, 2972, 2991, 3012, 3016, 3024, 3036, 3053, 3060, 3069, 3074, 3091, 3100, 3103, 3107, 3123, 3466, 3489, 3587
Zero-point energy: 8.307 eV
Entropy at 298.15 K (vibrations below 60 cm^-1 counted as 60): 477.1 J/(mol K)
Rotational constants (GHz): 0.842, 0.498, 0.374

**NN[C@@H]1CSCCC[C@H]2CCOC[C@@H]21, C10H20N2OS**

Vibrational wavenumbers, cm⁻¹: 62, 93, 110, 118, 166, 185, 224, 228, 260, 276, 299, 308, 330, 359, 376, 437, 456, 467, 483, 516, 600, 658, 666, 752, 790, 805, 822, 844, 878, 889, 915, 928, 963, 980, 1003, 1022, 1029, 1045, 1066, 1101, 1110, 1121, 1134, 1151, 1169, 1187, 1192, 1208, 1231, 1251, 1272, 1275, 1292, 1297, 1311, 1316, 1330, 1336, 1345, 1354, 1366, 1384, 1389, 1396, 1404, 1421, 1429, 1463, 1469, 1480, 1492, 1499, 1504, 1512, 1514, 1674, 2972, 2992, 3009, 3027, 3027, 3031, 3039, 3043, 3049, 3051, 3072, 3076, 3084, 3094, 3099, 3104, 3105, 3451, 3469, 3580
Zero-point energy: 8.317 eV
Entropy at 298.15 K (vibrations below 60 cm^-1 counted as 60): 479.5 J/(mol K)
Rotational constants (GHz): 0.714, 0.532, 0.380

**NN[C@@H]1CSCN[C@@H]1C(N)=O, C5H12N4OS**

Vibrational wavenumbers, cm⁻¹: 58, 92, 125, 169, 202, 239, 280, 315, 323, 340, 386, 402, 478, 541, 580, 633, 656, 686, 700, 736, 747, 835, 853, 893, 904, 923, 979, 1034, 1038, 1091, 1119, 1143, 1161, 1180, 1235, 1257, 1260, 1295, 1323, 1326, 1350, 1360, 1385, 1404, 1470, 1482, 1486, 1518, 1631, 1676, 1761, 2942, 2969, 3044, 3053, 3119, 3126, 3451, 3470, 3490, 3505, 3575, 3670
Zero-point energy: 5.299 eV
Entropy at 298.15 K (vibrations below 60 cm^-1 counted as 60): 427.2 J/(mol K)
Rotational constants (GHz): 1.399, 0.809, 0.574

**NN[C@@H]1Cc2[nH]ccc2N1C(=O)Oc1cccnc1, C12H13N5O2**

Vibrational wavenumbers, cm⁻¹: 23, 29, 42, 63, 72, 102, 136, 150, 188, 246, 260, 287, 306, 312, 362, 386, 417, 440, 466, 504, 530, 547, 608, 623, 627, 659, 705, 716, 734, 745, 766, 787, 821, 840, 841, 854, 901, 927, 931, 960, 963, 996, 1011, 1024, 1040, 1053, 1067, 1090, 1094, 1115, 1123, 1164, 1203, 1214, 1218, 1256, 1263, 1269, 1301, 1322, 1339, 1357, 1371, 1398, 1448, 1461, 1477, 1491, 1497, 1514, 1527, 1562, 1630, 1638, 1650, 1673, 1768, 3058, 3089, 3108, 3180, 3200, 3201, 3214, 3269, 3287, 3460, 3492, 3588, 3697
Zero-point energy: 6.902 eV
Entropy at 298.15 K (vibrations below 60 cm^-1 counted as 60): 539.7 J/(mol K)
Rotational constants (GHz): 0.740, 0.229, 0.194

**NN[C@@H]1Cc2cccnc2C1, C8H11N3**

Vibrational wavenumbers, cm⁻¹: 63, 113, 168, 226, 251, 318, 346, 410, 420, 482, 509, 565, 611, 628, 740, 780, 800, 850, 875, 882, 918, 948, 960, 990, 1041, 1063, 1065, 1114, 1151, 1165, 1177, 1201, 1225, 1232, 1251, 1267, 1308, 1318, 1344, 1355, 1404, 1463, 1480, 1494, 1501, 1508, 1624, 1644, 1681, 2930, 3030, 3037, 3095, 3112, 3176, 3183, 3208, 3419, 3524, 3564
Zero-point energy: 5.096 eV
Entropy at 298.15 K (vibrations below 60 cm^-1 counted as 60): 393.4 J/(mol K)
Rotational constants (GHz): 3.270, 0.661, 0.562

**NN[C@@H]1Cc2nonc21, C4H6N4O**

Vibrational wavenumbers, cm⁻¹: 84, 128, 230, 271, 306, 335, 504, 576, 586, 663, 701, 735, 742, 806, 825, 864, 933, 1019, 1043, 1066, 1116, 1140, 1195, 1232, 1239, 1319, 1371, 1406, 1455, 1499, 1545, 1613, 1676, 3100, 3110, 3169, 3462, 3487, 3596
Zero-point energy: 3.109 eV
Entropy at 298.15 K (vibrations below 60 cm^-1 counted as 60): 359.1 J/(mol K)
Rotational constants (GHz): 3.534, 1.324, 1.166